## Geometry and vibrations (computed, gas phase, Å, at the energy minimum)

### C=C[C@H](O)N/C=C\SC, C6H11NOS

Frequencies (harmonic, cm-1): 33, 59, 60, 82, 138, 177, 215, 267, 298, 308, 386, 471, 506, 566, 638, 688, 706, 731, 755, 802, 944, 958, 965, 976, 994, 999, 1018, 1124, 1156, 1166, 1240, 1279, 1318, 1342, 1352, 1386, 1408, 1452, 1474, 1487, 1492, 1669, 1703, 3006, 3047, 3141, 3146, 3155, 3162, 3182, 3203, 3260, 3514, 3834
Zero-point energy: 103.6 kcal/mol
Entropy at 298.15 K (vibrations below 60 cm^-1 counted as 60): 441.8 J/(mol K)
Rotational constants (GHz): 2.687, 0.626, 0.574

20
C6H11NOS
C 0.2925 -2.6043 2.0774
H 0.7604 0.4996 3.3084
H -0.1166 -2.6346 3.0835
H 0.7310 -3.5703 1.8358
H -1.8589 -0.0313 -2.0021
C -0.4159 1.2366 -0.9669
H 0.4809 1.1892 -3.5652
S 1.6264 -1.3836 1.9732
O 0.7407 1.9609 -1.3413
H -0.5290 1.6214 1.6015
C 0.7333 0.0933 2.3088
H 1.1318 2.3244 -0.5437
C -0.4131 0.6108 -3.3894
N -0.1711 0.2643 0.0681
C -0.9627 0.5488 -2.1805
H -0.4937 -2.3745 1.3624
H -0.8537 0.0810 -4.2209
H 0.4751 -0.4698 -0.1986
H -1.1703 1.9247 -0.5688
C 0.0129 0.7135 1.3584

### C=C[C@H](O)N/C=C\[SiH3], C5H11NOSi

Frequencies (harmonic, cm-1): 52, 62, 73, 97, 141, 240, 292, 303, 347, 386, 474, 527, 589, 638, 671, 690, 708, 756, 794, 945, 957, 960, 966, 978, 992, 999, 1019, 1105, 1156, 1164, 1238, 1289, 1319, 1349, 1406, 1411, 1457, 1498, 1666, 1701, 2223, 2240, 2252, 3009, 3129, 3162, 3166, 3183, 3261, 3562, 3836
Zero-point energy: 95.0 kcal/mol
Entropy at 298.15 K (vibrations below 60 cm^-1 counted as 60): 422.5 J/(mol K)
Rotational constants (GHz): 3.673, 0.704, 0.664

19
C5H11NOSi
Si -2.2811 0.8169 2.0939
H -0.9401 -1.0867 3.1239
H -2.3364 1.3212 0.7025
H -0.0667 -2.0760 -0.9547
H 0.8097 -0.2029 -3.5151
H -3.5883 0.2188 2.4291
C 1.6474 0.5118 -1.7270
C 1.0899 -0.5267 -0.8019
H -2.0712 1.9795 2.9815
H -0.3479 0.7434 -0.0414
H 1.9141 -1.0781 -0.3357
H 1.8498 1.3271 -3.6485
C -0.9391 -0.4364 2.2575
H 0.8239 -1.3956 1.5971
C 1.4217 0.5466 -3.0371
N 0.3787 0.1155 0.2725
O 0.2879 -1.4172 -1.5561
H 2.2618 1.2607 -1.2442
C 0.0858 -0.6219 1.4036

### C=C[C@H](S)N/C=C\C(N)=O, C6H10N2OS

Frequencies (harmonic, cm-1): 24, 35, 97, 107, 114, 213, 251, 261, 274, 327, 361, 384, 410, 522, 540, 567, 646, 719, 724, 752, 792, 803, 898, 924, 954, 990, 996, 1017, 1046, 1090, 1159, 1204, 1250, 1297, 1315, 1331, 1350, 1425, 1448, 1527, 1622, 1668, 1684, 1718, 2700, 3050, 3151, 3164, 3175, 3215, 3246, 3471, 3610, 3746
Zero-point energy: 99.2 kcal/mol
Entropy at 298.15 K (vibrations below 60 cm^-1 counted as 60): 445.1 J/(mol K)
Rotational constants (GHz): 2.094, 0.556, 0.520

20
C6H10N2OS
H -0.1875 0.9470 -4.2202
H 0.8668 2.5949 -1.1883
H -2.0904 -2.2164 1.7536
H 1.1660 -1.4851 0.0524
N -0.6484 0.1688 0.5628
H 0.5284 2.3472 -3.5175
H 0.4497 1.8359 1.0580
C -0.5861 -0.3941 1.8799
O -0.7191 -0.1718 -2.1027
C 0.0686 1.2595 0.2227
C 0.4774 -1.4439 2.0474
H -0.9484 -0.4026 -0.2213
C 1.2518 -1.8799 1.0557
N 0.2167 1.4002 -3.4218
H 0.5709 -1.8529 3.0456
S -2.2007 -1.0595 2.4171
H -0.4038 0.4210 2.5843
C 0.3155 1.6788 -1.0449
H 1.9897 -2.6483 1.2326
C -0.1170 0.9013 -2.1953

### C=C[C@H](S)N/C=C/CC(C)=O, C8H13NOS

Frequencies (harmonic, cm-1): 31, 38, 49, 90, 91, 124, 150, 216, 226, 294, 310, 325, 342, 385, 429, 468, 518, 568, 615, 637, 689, 767, 796, 843, 849, 875, 947, 959, 968, 998, 1020, 1025, 1037, 1124, 1167, 1183, 1206, 1222, 1260, 1321, 1325, 1347, 1351, 1387, 1400, 1452, 1456, 1475, 1487, 1521, 1690, 1732, 1772, 2672, 3009, 3045, 3060, 3077, 3116, 3159, 3165, 3168, 3176, 3186, 3251, 3575
Zero-point energy: 123.3 kcal/mol
Entropy at 298.15 K (vibrations below 60 cm^-1 counted as 60): 482.0 J/(mol K)
Rotational constants (GHz): 2.164, 0.410, 0.357

24
C8H13NOS
H 0.5152 -1.1121 0.2949
H 3.5164 2.1120 2.2492
H 3.4955 0.9147 3.5600
O 1.2980 0.1022 2.6171
H 2.9740 -0.3105 0.0971
C -1.9219 -0.8635 -0.7317
C 0.0388 0.5707 -0.8842
C 3.4789 1.0472 2.4831
C -3.1565 -1.2562 -1.4852
H -4.3984 -1.1411 -3.1703
H -1.2528 -0.2695 1.4953
N -1.2109 0.2011 -1.3714
S -2.4782 -0.4841 0.9935
H -1.2597 -1.7261 -0.6627
H 4.3568 0.5864 2.0316
H 0.3681 1.5408 -1.2362
H 2.3874 1.3272 -0.0309
C 0.8321 -0.1503 -0.0848
H -3.8001 -1.9582 -0.9697
H -1.8046 0.9931 -1.5664
C 2.2140 0.4613 1.9110
H -2.8557 -0.1247 -3.2410
C -3.4876 -0.8094 -2.6945
C 2.1514 0.3487 0.3962

### C=C[C@H](S)N/C=C/CO, C6H11NOS

Frequencies (harmonic, cm-1): 44, 51, 104, 117, 129, 207, 236, 242, 302, 339, 362, 421, 456, 527, 547, 638, 682, 747, 827, 898, 938, 948, 970, 998, 1019, 1037, 1054, 1129, 1185, 1209, 1246, 1262, 1279, 1324, 1331, 1345, 1382, 1426, 1451, 1501, 1518, 1686, 1727, 2695, 3013, 3060, 3092, 3154, 3158, 3159, 3185, 3252, 3554, 3828
Zero-point energy: 102.9 kcal/mol
Entropy at 298.15 K (vibrations below 60 cm^-1 counted as 60): 436.7 J/(mol K)
Rotational constants (GHz): 2.413, 0.588, 0.495

20
C6H11NOS
S -0.4598 -1.6306 1.9757
H -1.6530 -2.1011 -2.7053
C -0.5544 0.2577 -0.7267
H -1.0529 0.3447 -3.9143
H -2.2687 0.2108 -2.6441
O -1.5418 -1.5505 -3.4836
N 0.3742 0.4219 0.2961
C -1.3361 -0.2170 -3.0254
C -0.0551 0.1466 1.6351
H -1.5656 0.5404 -0.4539
H 0.6661 0.3816 3.6842
H 0.7221 -0.4423 -2.2470
H 0.8133 -2.0319 2.0764
C 0.9191 0.6344 2.6630
H -1.0201 0.6346 1.7860
H 1.2726 0.0106 0.0846
C -0.2829 -0.1395 -1.9738
H 2.6916 1.6196 3.1928
H 2.2991 1.5960 1.3860
C 2.0324 1.3140 2.3941